Reaction enthalpies from bond strengths (computed, isolated molecules, 298.15 K, bond dissociation enthalpies in kJ/mol, from a machine-learned potential, ±2 kJ/mol)

NNc1nncnc1S + hydrogen chloride (Cl) -> NNc1nncnc1Cl + hydrogen sulfide (S): ΔH 21 kJ/mol
  broken: C-S in NNc1nncnc1S 345, Cl-H in hydrogen chloride (Cl) 431
  formed: C-Cl in NNc1nncnc1Cl 375, S-H in hydrogen sulfide (S) 380